Computed positions (Å), a relaxed molecule. Atoms in no particular order

C1: at (-0.029, -0.698, 0.636)
C2: at (3.129, -1.192, -0.931)
H3: at (0.831, -0.014, -1.198)
C4: at (-2.460, -0.815, 1.306)
C5: at (-2.576, -2.252, 1.058)
H6: at (1.190, 3.014, 1.682)
C7: at (0.992, 1.976, 1.448)
C8: at (2.391, -0.687, 0.056)
C9: at (-1.427, -0.119, 0.400)
H10: at (2.739, -0.763, 1.082)
C11: at (-2.061, 0.828, -1.827)
C12: at (-1.825, -0.221, -1.041)
H13: at (-2.180, -0.659, 2.350)
H14: at (4.067, -1.689, -0.734)
H15: at (2.050, 3.347, -0.501)
H16: at (-0.025, -1.749, 0.336)
C17: at (1.265, 1.484, 0.238)
H18: at (-2.346, 0.705, -2.863)
H19: at (-3.436, -0.351, 1.160)
H20: at (-2.733, -4.476, 0.646)
H21: at (-1.422, 0.937, 0.678)
H22: at (-1.917, -1.226, -1.443)
H23: at (0.192, -0.686, 1.707)
H24: at (-1.975, 1.840, -1.450)
C25: at (1.844, 2.337, -0.851)
C26: at (-2.655, -3.433, 0.835)
C27: at (1.078, 0.024, -0.133)
H28: at (2.807, -1.122, -1.962)
H29: at (1.152, 2.393, -1.694)
H30: at (0.573, 1.368, 2.237)
H31: at (2.771, 1.901, -1.225)

SMILES: C#CC[C@H](C=C)C[C@H](C=C)C(=C)C